## Conformers, computed (gas phase, atoms numbered as in the SMILES, hydrogens last, ±0.1 kcal/mol)

### C=CC[C@@H]1C(=O)NC(=O)[C@H]1CN

conformer: shape, energy above the lowest (kcal/mol)
1: C1-C2-C3-C4 115°; C2-C3-C4-C5 59°; C8-C10-C11-N12 56°; C10-C11-N12-H23 -79°, 0.00
2: C1-C2-C3-C4 -99°; C2-C3-C4-C5 66°; C8-C10-C11-N12 56°; C10-C11-N12-H23 -79°, 0.98
3: C1-C2-C3-C4 112°; C2-C3-C4-C5 58°; C8-C10-C11-N12 -71°; C10-C11-N12-H23 62°, 1.12
4: C1-C2-C3-C4 -118°; C2-C3-C4-C5 -177°; C8-C10-C11-N12 178°; C10-C11-N12-H23 -177°, 1.41
5: C1-C2-C3-C4 113°; C2-C3-C4-C5 58°; C8-C10-C11-N12 -67°; C10-C11-N12-H23 52°, 1.48

### O=C[C@@H](O)[C@@H](O)C1CC1

1: O1-C2-C3-O4 3°; C2-C3-O4-H12 -8°; C2-C3-C5-O6 -61°; C3-C5-O6-H14 -52°; C3-C5-C7-C8 -162°; hydrogen bond O4-H···O1 2.01 Å, 0.00
2: O1-C2-C3-O4 -1°; C2-C3-O4-H12 2°; C2-C3-C5-O6 -180°; C3-C5-O6-H14 53°; C3-C5-C7-C8 91°; hydrogen bond O4-H···O1 2.04 Å, 0.76
3: O1-C2-C3-O4 0°; C2-C3-O4-H12 -1°; C2-C3-C5-O6 55°; C3-C5-O6-H14 161°; C3-C5-C7-C8 91°; hydrogen bond O4-H···O1 2.01 Å, 0.98
4: O1-C2-C3-O4 -5°; C2-C3-O4-H12 11°; C2-C3-C5-O6 -176°; C3-C5-O6-H14 44°; C3-C5-C7-C8 -156°; hydrogen bond O4-H···O1 2.08 Å; hydrogen bond O6-H···O4 2.19 Å, 1.84
5: O1-C2-C3-O4 -1°; C2-C3-O4-H12 0°; C2-C3-C5-O6 58°; C3-C5-O6-H14 -173°; C3-C5-C7-C8 -152°; hydrogen bond O4-H···O1 2.01 Å, 1.88

### O=P(O)(O)O[P@@](=O)(O)OCS

1: O1-P2-O3-H12 77°; O1-P2-O4-H13 -15°; O1-P2-O5-P6 -56°; P2-O5-P6-O7 -55°; O5-P6-O8-H14 -46°; hydrogen bond O3-H···O7 1.99 Å; hydrogen bond O8-H···O1 2.00 Å, 0.00
2: O1-P2-O3-H12 165°; O1-P2-O4-H13 74°; O1-P2-O5-P6 -55°; P2-O5-P6-O7 -56°; O5-P6-O8-H14 -45°; hydrogen bond O4-H···O7 1.99 Å; hydrogen bond O8-H···O1 1.99 Å, 0.59
3: O1-P2-O3-H12 163°; O1-P2-O4-H13 74°; O1-P2-O5-P6 -54°; P2-O5-P6-O7 -57°; O5-P6-O8-H14 -45°; hydrogen bond O4-H···O7 2.00 Å; hydrogen bond O8-H···O1 1.96 Å, 0.67
4: O1-P2-O3-H12 9°; O1-P2-O4-H13 -83°; O1-P2-O5-P6 76°; P2-O5-P6-O7 31°; O5-P6-O8-H14 76°; hydrogen bond O4-H···O7 1.84 Å, 2.67
5: O1-P2-O3-H12 -171°; O1-P2-O4-H13 -65°; O1-P2-O5-P6 41°; P2-O5-P6-O7 177°; O5-P6-O8-H14 36°; hydrogen bond O8-H···O1 1.85 Å, 2.97

### COCN(C)c1cc(S)cc(C)c1Cl

1: C1-O2-C3-N4 75°; O2-C3-N4-C5 54°; C3-N4-C6-C7 120°; C7-C8-S9-H24 -168°, 0.00
2: C1-O2-C3-N4 -78°; O2-C3-N4-C5 -55°; C3-N4-C6-C7 -120°; C7-C8-S9-H24 176°, 0.02
3: C1-O2-C3-N4 -175°; O2-C3-N4-C5 60°; C3-N4-C6-C7 30°; C7-C8-S9-H24 8°, 0.05
4: C1-O2-C3-N4 -177°; O2-C3-N4-C5 -63°; C3-N4-C6-C7 -110°; C7-C8-S9-H24 -4°, 0.43
5: C1-O2-C3-N4 179°; O2-C3-N4-C5 63°; C3-N4-C6-C7 109°; C7-C8-S9-H24 98°, 1.15

### COC/N=C/S(C)(=O)=O

1: C1-O2-C3-N4 84°; O2-C3-N4-C5 8°; N4-C5-S6-C7 -2°, 0.00
2: C1-O2-C3-N4 179°; O2-C3-N4-C5 -1°; N4-C5-S6-C7 -1°, 0.25
3: C1-O2-C3-N4 -70°; O2-C3-N4-C5 -138°; N4-C5-S6-C7 -5°, 1.95

### COC/N=C\S(C)(=O)=O

1: C1-O2-C3-N4 69°; O2-C3-N4-C5 160°; N4-C5-S6-C7 -87°, 0.00
2: C1-O2-C3-N4 68°; O2-C3-N4-C5 -175°; N4-C5-S6-C7 -156°, 0.33
3: C1-O2-C3-N4 -68°; O2-C3-N4-C5 175°; N4-C5-S6-C7 -86°, 0.57
4: C1-O2-C3-N4 83°; O2-C3-N4-C5 21°; N4-C5-S6-C7 50°, 0.58
5: C1-O2-C3-N4 165°; O2-C3-N4-C5 -51°; N4-C5-S6-C7 92°, 0.76